Reaction enthalpies from bond strengths (computed, gas phase, 298.15 K, bond dissociation enthalpies in kJ/mol, machine-learned potential, ±2 kJ/mol)

COc1nccc(Cl)n1 + water, O → COc1ncc(O)c(Cl)n1 + hydrogen, [H][H]
Broken: C-H in COc1nccc(Cl)n1 490.6, O-H in water, O 496.4
Formed: C-O in COc1ncc(O)c(Cl)n1 477.0, H-H in hydrogen, [H][H] 435.4
ΔH = 987.0 - 912.4 = 74.6 kJ/mol

CC#CC=COCC(F)(F)F + chloromethane, CCl → methane, C + CC#CC=COC(Cl)C(F)(F)F
Broken: H-C in CC#CC=COCC(F)(F)F 411.1, C-Cl in chloromethane, CCl 349.7
Formed: H-C in methane, C 438.0, C-Cl in CC#CC=COC(Cl)C(F)(F)F 333.0
ΔH = 760.8 - 771.0 = -10.2 kJ/mol